Calculated vibrations (isolated molecules, harmonic)

N#Cc1ccc(/N=C\c2cnccn2)cc1C(N)=O, C13H9N5O

Frequencies (harmonic, cm-1): 18, 27, 35, 46, 99, 112, 158, 163, 191, 221, 271, 299, 327, 365, 405, 418, 422, 442, 450, 457, 517, 560, 575, 605, 618, 631, 653, 690, 712, 738, 759, 778, 796, 849, 863, 872, 928, 946, 961, 976, 983, 999, 1031, 1073, 1086, 1114, 1160, 1191, 1200, 1213, 1222, 1262, 1284, 1311, 1326, 1380, 1403, 1440, 1453, 1500, 1520, 1578, 1597, 1618, 1641, 1644, 1705, 1747, 2270, 3139, 3183, 3199, 3200, 3202, 3210, 3214, 3596, 3730
Zero-point energy: 128.1 kcal/mol
Entropy at 298.15 K (vibrations below 60 cm^-1 counted as 60): 531.2 J/(mol K)
Rotational constants (GHz): 0.649, 0.247, 0.221

COC[C@H](C#N)C(C)=O, C6H9NO2

Frequencies (harmonic, cm-1): 51, 64, 109, 123, 150, 176, 215, 262, 297, 361, 408, 483, 534, 564, 698, 780, 888, 948, 1004, 1048, 1067, 1119, 1173, 1189, 1217, 1237, 1256, 1288, 1336, 1399, 1413, 1469, 1481, 1483, 1502, 1511, 1528, 1784, 2296, 3004, 3009, 3049, 3054, 3069, 3087, 3121, 3154, 3172
Zero-point energy: 91.0 kcal/mol
Entropy at 298.15 K (vibrations below 60 cm^-1 counted as 60): 419.5 J/(mol K)
Rotational constants (GHz): 1.795, 1.409, 1.009

NN[C@H]1[C@H](OC(F)(F)F)NC[C@H]1Br, C5H9BrF3N3O

Frequencies (harmonic, cm-1): 34, 41, 58, 74, 118, 160, 172, 213, 243, 283, 311, 336, 426, 443, 518, 530, 557, 592, 629, 685, 698, 739, 765, 810, 891, 930, 951, 967, 1013, 1018, 1062, 1089, 1149, 1166, 1184, 1191, 1230, 1239, 1264, 1282, 1296, 1319, 1325, 1354, 1375, 1421, 1431, 1478, 1508, 1510, 1673, 2955, 3031, 3090, 3139, 3163, 3467, 3488, 3587, 3607
Zero-point energy: 103.3 kcal/mol
Entropy at 298.15 K (vibrations below 60 cm^-1 counted as 60): 483.1 J/(mol K)
Rotational constants (GHz): 1.023, 0.321, 0.290

NN[C@H]1[C@@H](Br)CN[C@H]1OC(F)(F)F, C5H9BrF3N3O

Frequencies (harmonic, cm-1): 27, 33, 67, 108, 128, 157, 182, 224, 270, 284, 338, 349, 437, 461, 481, 527, 593, 613, 621, 660, 687, 764, 796, 831, 892, 902, 973, 978, 1001, 1012, 1061, 1105, 1123, 1163, 1182, 1218, 1229, 1256, 1265, 1281, 1285, 1312, 1322, 1345, 1349, 1402, 1411, 1474, 1519, 1528, 1673, 3050, 3093, 3104, 3141, 3158, 3463, 3498, 3584, 3600
Zero-point energy: 103.8 kcal/mol
Entropy at 298.15 K (vibrations below 60 cm^-1 counted as 60): 474.8 J/(mol K)
Rotational constants (GHz): 0.894, 0.373, 0.358

NN[C@@H]1[C@H](OC(F)(F)F)NC[C@H]1Br, C5H9BrF3N3O

Frequencies (harmonic, cm-1): 30, 35, 56, 87, 102, 154, 169, 209, 224, 279, 310, 340, 429, 460, 480, 521, 557, 594, 614, 660, 683, 752, 788, 812, 872, 931, 959, 974, 1009, 1030, 1054, 1114, 1142, 1162, 1180, 1196, 1225, 1246, 1270, 1293, 1296, 1308, 1325, 1343, 1373, 1404, 1413, 1473, 1525, 1535, 1679, 3050, 3098, 3104, 3120, 3139, 3464, 3490, 3584, 3614
Zero-point energy: 103.4 kcal/mol
Entropy at 298.15 K (vibrations below 60 cm^-1 counted as 60): 484.9 J/(mol K)
Rotational constants (GHz): 1.192, 0.289, 0.257